# Vibrations (calculated, isolated molecules, harmonic)

## N#Cc1ccc(CO[SiH2]Br)cc1, C8H8BrNOSi

Harmonic vibrations (cm^-1): 20, 35, 54, 85, 110, 154, 209, 276, 324, 338, 406, 416, 434, 510, 548, 570, 622, 655, 701, 735, 766, 779, 838, 857, 870, 891, 974, 978, 993, 1006, 1041, 1125, 1130, 1199, 1218, 1245, 1272, 1321, 1350, 1407, 1444, 1518, 1548, 1615, 1661, 2282, 2284, 2321, 3052, 3111, 3186, 3186, 3211, 3212
Zero-point energy: 371.4 kJ/mol
Entropy at 298.15 K (vibrations below 60 cm^-1 counted as 60): 467.9 J/(mol K)
Rotational constants (GHz): 1.229, 0.276, 0.248

## O/N=C(/S)CC(F)F, C3H5F2NOS

Harmonic vibrations (cm^-1): 54, 72, 142, 250, 262, 293, 323, 377, 408, 446, 483, 566, 592, 818, 897, 914, 946, 1060, 1111, 1148, 1176, 1262, 1330, 1381, 1408, 1433, 1472, 1666, 2706, 3079, 3131, 3146, 3845
Zero-point energy: 228.5 kJ/mol
Entropy at 298.15 K (vibrations below 60 cm^-1 counted as 60): 388.9 J/(mol K)
Rotational constants (GHz): 2.167, 1.208, 0.878

## O/N=C(\S)CC(F)F, C3H5F2NOS

Harmonic vibrations (cm^-1): 21, 75, 126, 259, 280, 285, 339, 368, 383, 469, 563, 573, 626, 713, 881, 926, 981, 1079, 1112, 1153, 1190, 1267, 1323, 1389, 1408, 1433, 1469, 1660, 2718, 3075, 3106, 3142, 3843
Zero-point energy: 228.7 kJ/mol
Entropy at 298.15 K (vibrations below 60 cm^-1 counted as 60): 388.2 J/(mol K)
Rotational constants (GHz): 2.929, 0.986, 0.810